Heart of single atoms of N, N20, calculated

Start (Å):
N (0.14, 1.54, 0.10); N (0.70, 2.61, 0.11); N (1.79, 3.50, -0.04); N (3.15, 3.35, -0.00); N (4.32, 2.48, 0.08); N (4.65, 1.09, -0.04); N (4.17, -0.23, -0.09); N (3.30, -1.39, -0.05); N (2.21, -2.32, 0.08); N (1.15, -3.17, 0.04); N (0.25, -4.38, 0.03); N (-1.27, -3.35, 0.03); N (-2.34, -2.27, 0.09); N (-3.32, -1.24, 0.02); N (-4.19, -0.17, 0.04); N (-4.67, 1.12, -0.05); N (-4.22, 2.53, -0.01); N (-3.18, 3.28, -0.05); N (-1.87, 3.37, -0.07); N (-0.62, 2.58, -0.04)

Relaxed: N10, N8 and N2 (nitrogen)
Energy released: 30.6 eV, ±2%

Heated to 2200 K, 1.5 ps at each temperature: 2 N3 and 7 N2 (nitrogen)

Table of single atoms of Mg and O, Mg18O4

Start (Å):
Mg -3.95 -2.60 0.07
Mg -2.08 -2.53 -0.03
Mg -0.26 -2.65 -0.02
Mg 1.65 -2.80 -0.00
Mg 3.54 -2.53 -0.03
Mg 3.92 -1.13 -0.07
Mg 3.92 0.71 0.05
Mg 3.89 2.66 -0.07
Mg 2.14 2.49 0.00
Mg 0.14 2.73 0.01
Mg -1.69 2.58 -0.04
Mg -3.60 2.65 0.08
Mg -3.93 1.06 -0.02
Mg -3.86 -0.73 0.03
O -3.89 -2.62 -1.94
O -3.97 -2.67 -3.89
Mg -3.91 2.60 -1.98
Mg -4.01 2.56 -3.90
O 3.90 -2.65 -1.93
O 3.94 -2.60 -3.89
Mg 3.84 2.56 -1.98
Mg 3.94 2.59 -3.83

Relaxed: Mg18O4
Energy released: 8825 kJ/mol, ±2%

Relaxed positions (Å):
Mg -6.68 -5.21 -0.79
Mg -3.90 -5.41 -1.28
Mg -0.69 -4.14 -1.57
Mg 1.36 -2.31 -0.98
Mg 1.89 -0.66 1.65
Mg 3.68 0.18 -0.55
Mg 5.27 2.72 -1.18
Mg 3.28 4.84 -0.87
Mg 3.00 2.47 1.34
Mg 0.65 3.55 -0.37
Mg -0.34 0.93 0.70
Mg -2.38 2.93 -0.12
Mg -2.77 -0.05 -0.83
Mg -4.42 -2.35 -0.89
O -5.20 -4.03 -0.93
O -2.15 -5.15 -1.63
Mg -0.67 1.65 -2.32
Mg -0.24 2.70 -5.11
O 2.60 -1.27 -0.03
O 4.15 1.35 -1.92
Mg 2.60 2.19 -2.65
Mg 0.62 4.74 -3.08

Heated to 2200 K, 1.5 ps at each temperature: Mg10O4 and 8 Mg